Reaction energies (computed, isolated molecules, 298.15 K, machine-learned potential, ±0.7 kcal/mol)

reaction	heat of reaction (kcal/mol)	ΔG (kcal/mol)	log10 K
O=[N+]([O-])OCc1ccncc1 + water, O -> OCc1ccncc1 + nitric acid, O[N+](=O)[O-]	5.0	3.3	-2.4
CCOc1n[nH]nc1S(N)(=O)=O + methane, C -> ethane, CC + COc1n[nH]nc1S(N)(=O)=O	6.2	5.4	-4.0
Cc1ccc(N=CC=CS(C)(=O)=O)cc1 + hydrogen bromide, Br -> Cc1ccc(N=CCC(Br)S(C)(=O)=O)cc1	-14.1	-2.8	2.0
CN(C)CC=Cc1cccc([N+](=O)[O-])c1 + hydrogen chloride, Cl -> CN(C)CCC(Cl)c1cccc([N+](=O)[O-])c1	-12.9	-1.4	1.0
CC(=O)OCNC(=O)NCN + water, O -> acetic acid, CC(=O)O + NCNC(=O)NCO	0.5	-0.1	0.0
FCCCCl + water, O -> OCCCF + hydrogen chloride, Cl	6.1	6.4	-4.7
N#CCNc1cccc(S)c1 + methane, C -> acetonitrile, CC#N + CNc1cccc(S)c1	-0.7	-2.1	1.5